## Electron affinities of radicals, computed (isolated molecules, 298.15 K, machine-learned potential, ±1.9 kJ/mol)

{"radical": "CC=CC(=O)[CH]O", "anion": "CC=CC(=O)[CH-]O", "electron_affinity_kj_per_mol": 154}
{"radical": "CO[CH]C(=O)C=CCN", "anion": "CO[CH-]C(=O)C=CCN", "electron_affinity_kj_per_mol": 166}
{"radical": "CC=CC(=O)C[CH]C#N", "anion": "CC=CC(=O)C[CH-]C#N", "electron_affinity_kj_per_mol": 178}
{"radical": "CCC=CC(=O)[CH]F", "anion": "CCC=CC(=O)[CH-]F", "electron_affinity_kj_per_mol": 183}
{"radical": "[CH2]C(=O)C=CSC", "anion": "[CH2-]C(=O)C=CSC", "electron_affinity_kj_per_mol": 200}
{"radical": "[CH2]C(=O)C=CCOC", "anion": "[CH2-]C(=O)C=CCOC", "electron_affinity_kj_per_mol": 200}
{"radical": "CC=CC(=O)[CH]Cl", "anion": "CC=CC(=O)[CH-]Cl", "electron_affinity_kj_per_mol": 206}
{"radical": "CC=CC(=O)[CH]Br", "anion": "CC=CC(=O)[CH-]Br", "electron_affinity_kj_per_mol": 207}
{"radical": "CC=CC(=O)C[O]", "anion": "CC=CC(=O)C[O-]", "electron_affinity_kj_per_mol": 220}
{"radical": "[CH2]C(=O)C=CC(=O)OC", "anion": "[CH2-]C(=O)C=CC(=O)OC", "electron_affinity_kj_per_mol": 232}
{"radical": "CC=CC(=O)[CH]CC#N", "anion": "CC=CC(=O)[CH-]CC#N", "electron_affinity_kj_per_mol": 235}
{"radical": "COC[CH]C(=O)C=CO", "anion": "COC[CH-]C(=O)C=CO", "electron_affinity_kj_per_mol": 236}
{"radical": "COCCC(=O)C=C[O]", "anion": "COCCC(=O)C=C[O-]", "electron_affinity_kj_per_mol": 285}